Calculated binding of pairs of molecules (gas phase, best geometry found, against the relaxed molecules far apart, from a machine-learned potential, ±0.1 kcal/mol)

pair: binding energy (kcal/mol)
C[N+](=O)[O-] with N#N: 1.6
[Br-] with C: 2.5
C=C with N#Cc1ccccc1: 2.7
C/C(O)=C/[SiH3] with CS: 4.0
Clc1ccon1 with COC=O: 5.0
C[C@@H](Cl)CO with COC=O: 5.4
C[C@@H](F)CC#N with CC=O: 5.9
F[C@@H]1CO1 with CC(=O)O: 6.0
COC with NO: 7.0
C=CO with CC=O: 7.6
C[C@@H](CN)CF with CC(N)=O: 9.7
C=NCC(=C)C with OC=O: 12.1